Computed reaction enthalpies from bond strengths (isolated molecules, 298.15 K, bond dissociation enthalpies in kJ/mol, machine-learned potential, ±2 kJ/mol)

C=Cc1ccc2c(CC)c[nH]c2c1 + hydrogen fluoride (F) -> CCc1c[nH]c2cc(F)ccc12 + ethylene (C=C): ΔH 64 kJ/mol
  broken: C-C in C=Cc1ccc2c(CC)c[nH]c2c1 485, F-H in hydrogen fluoride (F) 570
  formed: C-F in CCc1c[nH]c2cc(F)ccc12 529, C-H in ethylene (C=C) 462

C=Cc1ccc2c(CO)c[nH]c2c1 + chloromethane (CCl) -> methane (C) + C=Cc1ccc2c(C(O)Cl)c[nH]c2c1: ΔH -41 kJ/mol
  broken: H-C in C=Cc1ccc2c(CO)c[nH]c2c1 355, C-Cl in chloromethane (CCl) 350
  formed: H-C in methane (C) 438, C-Cl in C=Cc1ccc2c(C(O)Cl)c[nH]c2c1 308

C=Cc1ccc2c(Cl)c[nH]c2c1 + hydrogen ([H][H]) -> C=Cc1ccc2cc[nH]c2c1 + hydrogen chloride (Cl): ΔH -71 kJ/mol
  broken: C-Cl in C=Cc1ccc2c(Cl)c[nH]c2c1 427, H-H in hydrogen ([H][H]) 435
  formed: C-H in C=Cc1ccc2cc[nH]c2c1 502, Cl-H in hydrogen chloride (Cl) 431

C=Cc1ccc2c(SC)c[nH]c2c1 + hydrogen chloride (Cl) -> C=Cc1cc2[nH]cc(SC)c2cc1Cl + hydrogen ([H][H]): ΔH 67 kJ/mol
  broken: C-H in C=Cc1ccc2c(SC)c[nH]c2c1 470, Cl-H in hydrogen chloride (Cl) 431
  formed: C-Cl in C=Cc1cc2[nH]cc(SC)c2cc1Cl 399, H-H in hydrogen ([H][H]) 435

CC(=O)Nc1c[nH]c2cc(C(F)(F)F)ccc12 + hydrogen chloride (Cl) -> CC(=O)Nc1c[nH]c2cc(C(F)(F)F)c(Cl)cc12 + hydrogen ([H][H]): ΔH 78 kJ/mol
  broken: C-H in CC(=O)Nc1c[nH]c2cc(C(F)(F)F)ccc12 480, Cl-H in hydrogen chloride (Cl) 431
  formed: C-Cl in CC(=O)Nc1c[nH]c2cc(C(F)(F)F)c(Cl)cc12 398, H-H in hydrogen ([H][H]) 435

CC(=O)Nc1c[nH]c2cc(CO)ccc12 + water (O) -> OCc1ccc2c(O)c[nH]c2c1 + acetamide (CC(N)=O): ΔH 45 kJ/mol
  broken: C-N in CC(=O)Nc1c[nH]c2cc(CO)ccc12 487, O-H in water (O) 496
  formed: C-O in OCc1ccc2c(O)c[nH]c2c1 471, N-H in acetamide (CC(N)=O) 467